**Calculated geometry and vibrations of O=C([C@@H]1CCNCC[C@@H](Cl)C1)[C@H]1CCC[C@@H]2CNCS[C@@H]21, C16H27ClN2OS (isolated molecules, Å, at the energy minimum)**

48
O=C([C@@H]1CCNCC[C@@H](Cl)C1)[C@H]1CCC[C@@H]2CNCS[C@@H]21 C16H27ClN2OS
O -0.4800 1.3502 -2.0347
C 0.0803 0.9944 -1.0204
C 1.0353 -0.1902 -1.0320
C 2.3952 0.3662 -1.4878
C 3.5663 -0.6116 -1.4281
N 3.3886 -1.7641 -2.3128
C 3.1783 -3.0445 -1.6483
C 1.9834 -3.0557 -0.7031
C 0.6448 -2.7060 -1.3328
Cl -0.6089 -2.8923 -0.0312
C 0.5107 -1.3163 -1.9354
C -0.0786 1.7160 0.3082
C -0.6498 3.1279 0.1716
C -2.1459 3.1516 -0.1338
C -2.9322 2.3213 0.8733
C -2.4153 0.8878 0.9093
C -3.2163 -0.0118 1.8474
N -3.0912 0.4137 3.2372
C -1.7502 0.2022 3.7392
S -0.5844 1.3417 2.9608
C -0.9213 0.8299 1.2463
H 1.1354 -0.5466 -0.0035
H 2.2853 0.7206 -2.5147
H 2.6518 1.2343 -0.8720
H 3.7335 -0.9323 -0.3936
H 4.4641 -0.0681 -1.7274
H 4.1781 -1.8457 -2.9343
H 4.0506 -3.3536 -1.0544
H 3.0359 -3.7974 -2.4259
H 1.9093 -4.0551 -0.2734
H 2.1650 -2.3833 0.1359
H 0.3703 -3.4519 -2.0766
H 1.0536 -1.3115 -2.8777
H -0.5395 -1.1447 -2.1674
H 0.9284 1.7712 0.7389
H -0.4699 3.6550 1.1112
H -0.1005 3.6556 -0.6093
H -2.4961 4.1850 -0.1211
H -2.3126 2.7645 -1.1391
H -2.8538 2.7541 1.8711
H -3.9920 2.3108 0.6087
H -2.5202 0.4617 -0.0968
H -4.2699 0.0344 1.5711
H -2.8760 -1.0504 1.7090
H -3.7473 -0.0985 3.8119
H -1.3864 -0.8199 3.5632
H -1.7142 0.4108 4.8064
H -0.5915 -0.2095 1.1670

Harmonic vibrations (cm^-1): 21, 25, 43, 81, 86, 93, 136, 149, 167, 192, 195, 216, 240, 257, 266, 278, 295, 316, 322, 331, 360, 378, 393, 398, 429, 475, 479, 492, 507, 545, 593, 629, 679, 681, 697, 721, 732, 778, 795, 831, 834, 853, 870, 875, 886, 892, 898, 916, 923, 944, 948, 973, 998, 1012, 1022, 1034, 1048, 1064, 1076, 1095, 1101, 1112, 1122, 1130, 1154, 1164, 1168, 1182, 1187, 1212, 1218, 1228, 1240, 1246, 1247, 1276, 1288, 1292, 1293, 1301, 1306, 1314, 1327, 1335, 1343, 1347, 1364, 1371, 1380, 1383, 1386, 1390, 1400, 1403, 1408, 1417, 1420, 1427, 1476, 1477, 1480, 1482, 1483, 1487, 1495, 1500, 1503, 1507, 1509, 1513, 1763, 2938, 2952, 2954, 2996, 2999, 3004, 3017, 3036, 3037, 3038, 3046, 3050, 3056, 3063, 3065, 3073, 3078, 3079, 3082, 3088, 3088, 3105, 3106, 3109, 3125, 3529, 3569
Zero-point energy: 1114 kJ/mol
Entropy at 298.15 K (vibrations below 60 cm^-1 counted as 60): 601.8 J/(mol K)
Rotational constants (GHz): 0.419, 0.177, 0.153